**Computed bond strengths (isolated molecules, 298.15 K, some bonds left out, from a machine-learned potential, ±0.6 kcal/mol)**

**CC(=O)C(CC(F)(F)F)N=O**

bond,radicals formed,bond dissociation enthalpy (kcal/mol)
C-F,CC(=O)C(C[C](F)F)N=O + fluorine atom ([F]),127.3
C-H,[CH2]C(=O)C(CC(F)(F)F)N=O + hydrogen atom ([H]),96.2
C-C,methyl radical ([CH3]) + O=[C]C(CC(F)(F)F)N=O,88.1
C-H,CC(=O)[C](CC(F)(F)F)N=O + hydrogen atom ([H]),64.6
C-C,CC(=O)[CH]N=O + [CH2]C(F)(F)F,57.8
C-C,acetyl radical (C[C]=O) + O=N[CH]CC(F)(F)F,51.4
C-N,CC(=O)[CH]CC(F)(F)F + [N]=O,29.3

**CC(=O)C(Cc1ccco1)N=O**

bond,radicals formed,bond dissociation enthalpy (kcal/mol)
C-H,CC(=O)C(Cc1[c]cco1)N=O + hydrogen atom ([H]),120.5
C-H,CC(=O)C(Cc1c[c]co1)N=O + hydrogen atom ([H]),119.9
C-H,CC(=O)C(Cc1cc[c]o1)N=O + hydrogen atom ([H]),119.8
C-H,[CH2]C(=O)C(Cc1ccco1)N=O + hydrogen atom ([H]),96.3
C-H,CC(=O)C([CH]c1ccco1)N=O + hydrogen atom ([H]),86.4
C-C,methyl radical ([CH3]) + O=[C]C(Cc1ccco1)N=O,85.2
C-H,CC(=O)[C](Cc1ccco1)N=O + hydrogen atom ([H]),63.9
C-C,acetyl radical (C[C]=O) + O=N[CH]Cc1ccco1,51.5
C-C,CC(=O)[CH]N=O + [CH2]c1ccco1,41.4
C-N,CC(=O)[CH]Cc1ccco1 + [N]=O,30.6

**CC(=O)CC(CCCO)N=O**

bond,radicals formed,bond dissociation enthalpy (kcal/mol)
O-H,CC(=O)CC(CCC[O])N=O + hydrogen atom ([H]),107.0
C-H,CC(=O)CC(C[CH]CO)N=O + hydrogen atom ([H]),99.8
C-H,[CH2]C(=O)CC(CCCO)N=O + hydrogen atom ([H]),99.4
C-O,[CH2]CCC(CC(C)=O)N=O + hydroxyl radical ([OH]),95.6
C-H,CC(=O)CC(CC[CH]O)N=O + hydrogen atom ([H]),94.4
C-H,CC(=O)[CH]C(CCCO)N=O + hydrogen atom ([H]),92.8
C-C,[CH2]C(CC(C)=O)N=O + [CH2]CO,91.0
C-C,[CH2]CC(CC(C)=O)N=O + [CH2]O,89.0
C-C,methyl radical ([CH3]) + O=[C]CC(CCCO)N=O,86.9
C-H,CC(=O)C[C](CCCO)N=O + hydrogen atom ([H]),67.4
C-C,CC(=O)C[CH]N=O + [CH2]CCO,61.6
C-C,[CH2]C(C)=O + O=N[CH]CCCO,56.5
C-N,CC(=O)C[CH]CCCO + [N]=O,38.8

**CC(=O)CC(Cc1ccc(C#N)cc1)N=O**

bond,radicals formed,bond dissociation enthalpy (kcal/mol)
C-C,CC(=O)CC(Cc1cc[c]cc1)N=O + [C]#N,133.8
C-H,CC(=O)CC(Cc1c[c]c(C#N)cc1)N=O + hydrogen atom ([H]),114.4
C-H,CC(=O)CC(Cc1[c]cc(C#N)cc1)N=O + hydrogen atom ([H]),113.2
C-C,[CH2]C(CC(C)=O)N=O + N#Cc1cc[c]cc1,104.1
C-H,[CH2]C(=O)CC(Cc1ccc(C#N)cc1)N=O + hydrogen atom ([H]),96.5
C-H,CC(=O)[CH]C(Cc1ccc(C#N)cc1)N=O + hydrogen atom ([H]),93.8
C-H,CC(=O)CC([CH]c1ccc(C#N)cc1)N=O + hydrogen atom ([H]),89.1
C-C,methyl radical ([CH3]) + N#Cc1ccc(CC(C[C]=O)N=O)cc1,86.3
C-H,CC(=O)C[C](Cc1ccc(C#N)cc1)N=O + hydrogen atom ([H]),68.9
C-C,[CH2]C(C)=O + N#Cc1ccc(C[CH]N=O)cc1,55.9
C-C,CC(=O)C[CH]N=O + [CH2]c1ccc(C#N)cc1,48.0
C-N,CC(=O)C[CH]Cc1ccc(C#N)cc1 + [N]=O,40.0

**CC(=O)CC(Cc1ccc(N)cc1)N=O**

bond,radicals formed,bond dissociation enthalpy (kcal/mol)
C-H,CC(=O)CC(Cc1c[c]c(N)cc1)N=O + hydrogen atom ([H]),113.1
C-H,CC(=O)CC(Cc1[c]cc(N)cc1)N=O + hydrogen atom ([H]),112.7
C-C,[CH2]C(CC(C)=O)N=O + Nc1cc[c]cc1,104.8
C-N,CC(=O)CC(Cc1cc[c]cc1)N=O + amino radical ([NH2]),104.3
C-H,[CH2]C(=O)CC(Cc1ccc(N)cc1)N=O + hydrogen atom ([H]),96.6
C-H,CC(=O)[CH]C(Cc1ccc(N)cc1)N=O + hydrogen atom ([H]),93.8
N-H,CC(=O)CC(Cc1ccc([NH])cc1)N=O + hydrogen atom ([H]),90.7
C-H,CC(=O)CC([CH]c1ccc(N)cc1)N=O + hydrogen atom ([H]),86.7
C-C,methyl radical ([CH3]) + Nc1ccc(CC(C[C]=O)N=O)cc1,85.9
C-H,CC(=O)C[C](Cc1ccc(N)cc1)N=O + hydrogen atom ([H]),68.7
C-C,[CH2]C(C)=O + Nc1ccc(C[CH]N=O)cc1,55.5
C-C,CC(=O)C[CH]N=O + [CH2]c1ccc(N)cc1,48.5
C-N,CC(=O)C[CH]Cc1ccc(N)cc1 + [N]=O,40.7

**CC(=O)CCC(N=O)c1ccc(N)cc1**

bond,radicals formed,bond dissociation enthalpy (kcal/mol)
C-H,CC(=O)CCC(N=O)c1c[c]c(N)cc1 + hydrogen atom ([H]),113.3
C-H,CC(=O)CCC(N=O)c1[c]cc(N)cc1 + hydrogen atom ([H]),112.7
C-N,CC(=O)CCC(N=O)c1cc[c]cc1 + amino radical ([NH2]),104.6
C-H,[CH2]C(=O)CCC(N=O)c1ccc(N)cc1 + hydrogen atom ([H]),96.5
C-H,CC(=O)[CH]CC(N=O)c1ccc(N)cc1 + hydrogen atom ([H]),92.3
N-H,CC(=O)CCC(N=O)c1ccc([NH])cc1 + hydrogen atom ([H]),91.1
C-C,methyl radical ([CH3]) + Nc1ccc(C(CC[C]=O)N=O)cc1,85.2
C-C,acetyl radical (C[C]=O) + [CH2]CC(N=O)c1ccc(N)cc1,84.6
C-C,CC(=O)CC[CH]N=O + Nc1cc[c]cc1,73.0
C-H,CC(=O)CC[C](N=O)c1ccc(N)cc1 + hydrogen atom ([H]),66.0
C-C,[CH2]CC(C)=O + Nc1ccc([CH]N=O)cc1,55.8
C-N,CC(=O)CC[CH]c1ccc(N)cc1 + [N]=O,28.8

**CC(=O)CCCN=O**

bond,radicals formed,bond dissociation enthalpy (kcal/mol)
C-H,CC(=O)C[CH]CN=O + hydrogen atom ([H]),98.7
C-H,[CH2]C(=O)CCCN=O + hydrogen atom ([H]),96.5
C-H,CC(=O)[CH]CCN=O + hydrogen atom ([H]),92.2
C-C,methyl radical ([CH3]) + O=[C]CCCN=O,85.6
C-C,acetyl radical (C[C]=O) + [CH2]CCN=O,84.3
C-C,[CH2]C(C)=O + [CH2]CN=O,83.3
C-H,CC(=O)CC[CH]N=O + hydrogen atom ([H]),68.3
C-C,[CH2]CC(C)=O + [CH2]N=O,60.5
C-N,[CH2]CCC(C)=O + [N]=O,40.6

**CC(=O)NCC(N=O)c1ccc(C(F)(F)F)cc1**

bond,radicals formed,bond dissociation enthalpy (kcal/mol)
C-F,CC(=O)NCC(N=O)c1ccc([C](F)F)cc1 + fluorine atom ([F]),118.7
C-H,CC(=O)NCC(N=O)c1c[c]c(C(F)(F)F)cc1 + hydrogen atom ([H]),114.2
C-H,CC(=O)NCC(N=O)c1[c]cc(C(F)(F)F)cc1 + hydrogen atom ([H]),113.3
C-C,CC(=O)NCC(N=O)c1cc[c]cc1 + F[C](F)F,110.3
N-H,CC(=O)[N]CC(N=O)c1ccc(C(F)(F)F)cc1 + hydrogen atom ([H]),109.3
C-H,[CH2]C(=O)NCC(N=O)c1ccc(C(F)(F)F)cc1 + hydrogen atom ([H]),98.4
C-N,acetyl radical (C[C]=O) + [NH]CC(N=O)c1ccc(C(F)(F)F)cc1,97.9
C-C,methyl radical ([CH3]) + O=[C]NCC(N=O)c1ccc(C(F)(F)F)cc1,89.5
C-C,CC(=O)NC[CH]N=O + FC(F)(F)c1cc[c]cc1,73.0
C-H,CC(=O)NC[C](N=O)c1ccc(C(F)(F)F)cc1 + hydrogen atom ([H]),68.6
C-C,[CH2]NC(C)=O + O=N[CH]c1ccc(C(F)(F)F)cc1,50.1
C-N,CC(=O)NC[CH]c1ccc(C(F)(F)F)cc1 + [N]=O,28.2